Isomers (computed, gas phase, 298.15 K)

C15H11ClO (±3 kJ/mol):

| isomer | relative enthalpy (kJ/mol) |
| --- | --- |
| Clc1ccc2cc(Cc3ccccc3)oc2c1 | 0.0 |
| Clc1ccc([C@H]2C=C2Oc2ccccc2)cc1 | 268.3 |
| Clc1cc2ccc(Cc3ccccc3)cc2o1 | 22.6 |
| O=C=C(Cc1ccc(Cl)cc1)c1ccccc1 | 64.7 |
| Clc1ccc(C#CCOc2ccccc2)cc1 | 192.7 |

C6H11NO2 (±0.8 kJ/mol):

| isomer | relative enthalpy (kJ/mol) |
| --- | --- |
| N[C@H]1CCC[C@@H]1C(=O)O | 0.0 |
| N[C@H]1CCC[C@H]1C(=O)O | 4.1 |

C9H12O4S (±3 kJ/mol):

| isomer | relative enthalpy (kJ/mol) |
| --- | --- |
| COCc1cccc(S(=O)(=O)OC)c1 | 63.3 |
| CS(=O)(=O)OCCOc1ccccc1 | 27.6 |
| C=C[C@H](C#CC)OC(=O)CS(C)(=O)=O | 199.4 |
| CS(=O)(=O)C[C@H](O)Oc1ccccc1 | 0.0 |

C5H9NO2 (±0.8 kJ/mol):

| isomer | relative enthalpy (kJ/mol) |
| --- | --- |
| CC[N@]1C[C@@H]1C(=O)O | 9.7 |
| CC[N@]1C[C@H]1C(=O)O | 0.0 |

C8H18N2 (±0.8 kJ/mol):

| isomer | relative enthalpy (kJ/mol) |
| --- | --- |
| CN(C)[C@H]1CCCC[C@@H]1N | 0.0 |
| CN(C)[C@H]1CCCC[C@H]1N | 9.0 |

C15H16FNO2S (±1.3 kJ/mol):

| isomer | relative enthalpy (kJ/mol) |
| --- | --- |
| F[C@H]1C[C@H]2S[C@@H](OCc3cccc4cnoc34)CC[C@H]12 | 25.6 |
| F[C@H]1C[C@H]2S[C@H](OCc3cccc4cnoc34)CC[C@H]12 | 13.4 |
| F[C@H]1C[C@H]2S[C@H](OCc3cccc4cnoc34)CC[C@@H]12 | 6.9 |
| F[C@H]1C[C@H]2S[C@@H](OCc3cccc4cnoc34)CC[C@@H]12 | 0.0 |

C8H8FNO2S2 (±3 kJ/mol):

| isomer | relative enthalpy (kJ/mol) |
| --- | --- |
| O=[N+]([O-])CSSCc1ccc(F)cc1 | 0.0 |
| O=[N+]([O-])c1ccc(CSSCF)cc1 | 1.1 |

C7H15ClNP (±0.8 kJ/mol):

| isomer | relative enthalpy (kJ/mol) |
| --- | --- |
| CN(/C=C/P(C)C)CCCl | 0.0 |
| CN(/C=C\P(C)C)CCCl | 15.1 |